Calculated effects of one substituent (gas phase, 298.15 K, ±0.4 kcal/mol)

Bond dissociation enthalpy

substituent      molecule                product                         bond dissociation enthalpy (kcal/mol)
mercapto         Oc1cc(S)n[nH]1          Oc1[c]c(S)n[nH]1 + [H]          121.6
trifluoromethyl  Oc1cc(C(F)(F)F)n[nH]1   Oc1[c]c(C(F)(F)F)n[nH]1 + [H]   122.4
benzyl           Oc1cc(Cc2ccccc2)n[nH]1  Oc1[c]c(Cc2ccccc2)n[nH]1 + [H]  121.0
methylthio       CSc1cc(O)[nH]n1         CSc1[c]c(O)[nH]n1 + [H]         121.6
acetyl           CC(=O)c1cc(O)[nH]n1     CC(=O)c1[c]c(O)[nH]n1 + [H]     122.5
methoxy          COc1cc(O)[nH]n1         COc1[c]c(O)[nH]n1 + [H]         122.1
cyano            N#Cc1cc(O)[nH]n1        N#Cc1[c]c(O)[nH]n1 + [H]        122.5
carbamoyl        NC(=O)c1cc(O)[nH]n1     NC(=O)c1[c]c(O)[nH]n1 + [H]     122.8

Deprotonation enthalpy

substituent   molecule              product                  deprotonation enthalpy (kcal/mol)
fluoromethyl  O=C(CO)C(O)CF         O=C(CO)C([O-])CF         348.1
cyano         N#CC(O)C(=O)CO        N#CC([O-])C(=O)CO        341.0
isopropenyl   C=C(C)C(O)C(=O)CO     C=C(C)C([O-])C(=O)CO     356.7
ethyl         CCC(O)C(=O)CO         CCC([O-])C(=O)CO         353.0
chloromethyl  O=C(CO)C(O)CCl        O=C(CO)C([O-])CCl        346.0
acetyl        CC(=O)C(O)C(=O)CO     CC(=O)C([O-])C(=O)CO     350.3
phenoxy       O=C(CO)C(O)Oc1ccccc1  O=C(CO)C([O-])Oc1ccccc1  339.3
H             O=C(CO)CO             O=C(C[O-])CO             353.2

substituent      molecule           product                deprotonation enthalpy (kcal/mol)
formyl           CCCNCC=O           CCCN[CH-]C=O           359.6
carboxy          CCCNCC(=O)O        CCCN[CH-]C(=O)O        367.6
acetyl           CCCNCC(C)=O        CCCN[CH-]C(C)=O        363.1
nitro            CCCNC[N+](=O)[O-]  CCCN[CH-][N+](=O)[O-]  355.7
methylsulfonyl   CCCNCS(C)(=O)=O    CCCN[CH-]S(C)(=O)=O    369.1
methoxycarbonyl  CCCNCC(=O)OC       CCCN[CH-]C(=O)OC       370.1
cyano            CCCNCC#N           CCCN[CH-]C#N           373.5
carbamoyl        CCCNCC(N)=O        CCCN[CH-]C(N)=O        373.7